Bond strengths, calculated (gas phase, 298.15 K, ±0.5 kcal/mol)

C=CC(F)OC(C)=N:

{"bond": "C-H", "radicals_formed": "[CH]=CC(F)OC(C)=N + [H]", "bond_dissociation_enthalpy_kcal_per_mol": 111.8}
{"bond": "C-H", "radicals_formed": "C=[C]C(F)OC(C)=N + [H]", "bond_dissociation_enthalpy_kcal_per_mol": 111.5}
{"bond": "C-C", "radicals_formed": "[CH]=C + CC(=N)O[CH]F", "bond_dissociation_enthalpy_kcal_per_mol": 103.2}
{"bond": "C-F", "radicals_formed": "C=C[CH]OC(C)=N + [F]", "bond_dissociation_enthalpy_kcal_per_mol": 101.3}
{"bond": "N-H", "radicals_formed": "C=CC(F)OC(C)=[N] + [H]", "bond_dissociation_enthalpy_kcal_per_mol": 98.6}
{"bond": "C-C", "radicals_formed": "C=CC(F)O[C]=N + [CH3]", "bond_dissociation_enthalpy_kcal_per_mol": 96.3}
{"bond": "C-H", "radicals_formed": "[CH2]C(=N)OC(F)C=C + [H]", "bond_dissociation_enthalpy_kcal_per_mol": 96.1}
{"bond": "C-O", "radicals_formed": "C=CC([O])F + C[C]=N", "bond_dissociation_enthalpy_kcal_per_mol": 94.6}
{"bond": "C-H", "radicals_formed": "C=C[C](F)OC(C)=N + [H]", "bond_dissociation_enthalpy_kcal_per_mol": 89.5}
{"bond": "C-O", "radicals_formed": "C=C[CH]F + CC(=N)[O]", "bond_dissociation_enthalpy_kcal_per_mol": 70.0}

C=CN1CCC(C(C)(C)C)CC1=O:

{"bond": "C-H", "radicals_formed": "C=[C]N1CCC(C(C)(C)C)CC1=O + [H]", "bond_dissociation_enthalpy_kcal_per_mol": 112.0}
{"bond": "C-H", "radicals_formed": "[CH]=CN1CCC(C(C)(C)C)CC1=O + [H]", "bond_dissociation_enthalpy_kcal_per_mol": 111.9}
{"bond": "C-N", "radicals_formed": "[CH]=C + CC(C)(C)C1CC[N]C(=O)C1", "bond_dissociation_enthalpy_kcal_per_mol": 107.9}
{"bond": "C-H", "radicals_formed": "[CH2]C(C)(C)C1CCN(C=C)C(=O)C1 + [H]", "bond_dissociation_enthalpy_kcal_per_mol": 102.1}
{"bond": "C-H", "radicals_formed": "C=CN1C[CH]C(C(C)(C)C)CC1=O + [H]", "bond_dissociation_enthalpy_kcal_per_mol": 99.0}
{"bond": "C-H", "radicals_formed": "C=CN1CC[C](C(C)(C)C)CC1=O + [H]", "bond_dissociation_enthalpy_kcal_per_mol": 97.3}
{"bond": "C-H", "radicals_formed": "C=CN1[CH]CC(C(C)(C)C)CC1=O + [H]", "bond_dissociation_enthalpy_kcal_per_mol": 93.1}
{"bond": "C-H", "radicals_formed": "C=CN1CCC(C(C)(C)C)[CH]C1=O + [H]", "bond_dissociation_enthalpy_kcal_per_mol": 92.9}
{"bond": "C-C", "radicals_formed": "C=CN1CCC([C](C)C)CC1=O + [CH3]", "bond_dissociation_enthalpy_kcal_per_mol": 86.0}
{"bond": "C-C", "radicals_formed": "C=CN1CC[CH]CC1=O + C[C](C)C", "bond_dissociation_enthalpy_kcal_per_mol": 84.6}

COc1ccc2cc(Cc3ccccc3)oc2c1:

{"bond": "C-H", "radicals_formed": "COc1ccc2[c]c(Cc3ccccc3)oc2c1 + [H]", "bond_dissociation_enthalpy_kcal_per_mol": 120.5}
{"bond": "C-H", "radicals_formed": "COc1[c]c2oc(Cc3ccccc3)cc2cc1 + [H]", "bond_dissociation_enthalpy_kcal_per_mol": 115.1}
{"bond": "C-H", "radicals_formed": "COc1[c]cc2cc(Cc3ccccc3)oc2c1 + [H]", "bond_dissociation_enthalpy_kcal_per_mol": 113.4}
{"bond": "C-H", "radicals_formed": "COc1c[c]c2cc(Cc3ccccc3)oc2c1 + [H]", "bond_dissociation_enthalpy_kcal_per_mol": 113.3}
{"bond": "C-H", "radicals_formed": "COc1ccc2cc(Cc3cc[c]cc3)oc2c1 + [H]", "bond_dissociation_enthalpy_kcal_per_mol": 112.9}
{"bond": "C-H", "radicals_formed": "COc1ccc2cc(Cc3[c]cccc3)oc2c1 + [H]", "bond_dissociation_enthalpy_kcal_per_mol": 112.9}
{"bond": "C-H", "radicals_formed": "COc1ccc2cc(Cc3c[c]ccc3)oc2c1 + [H]", "bond_dissociation_enthalpy_kcal_per_mol": 112.7}
{"bond": "C-O", "radicals_formed": "C[O] + [c]1ccc2cc(Cc3ccccc3)oc2c1", "bond_dissociation_enthalpy_kcal_per_mol": 101.5}
{"bond": "C-C", "radicals_formed": "COc1ccc2c[c]oc2c1 + [CH2]c1ccccc1", "bond_dissociation_enthalpy_kcal_per_mol": 100.7}
{"bond": "C-H", "radicals_formed": "[CH2]Oc1ccc2cc(Cc3ccccc3)oc2c1 + [H]", "bond_dissociation_enthalpy_kcal_per_mol": 97.5}
{"bond": "C-C", "radicals_formed": "[CH2]c1cc2ccc(OC)cc2o1 + [c]1ccccc1", "bond_dissociation_enthalpy_kcal_per_mol": 86.8}
{"bond": "C-H", "radicals_formed": "COc1ccc2cc([CH]c3ccccc3)oc2c1 + [H]", "bond_dissociation_enthalpy_kcal_per_mol": 79.4}
{"bond": "C-O", "radicals_formed": "[CH3] + [O]c1ccc2cc(Cc3ccccc3)oc2c1", "bond_dissociation_enthalpy_kcal_per_mol": 60.6}

COC=Cc1ccc(N)cc1:

{"bond": "C-C", "radicals_formed": "[CH]=COC + Nc1cc[c]cc1", "bond_dissociation_enthalpy_kcal_per_mol": 117.4}
{"bond": "C-H", "radicals_formed": "COC=Cc1c[c]c(N)cc1 + [H]", "bond_dissociation_enthalpy_kcal_per_mol": 113.1}
{"bond": "C-H", "radicals_formed": "COC=Cc1[c]cc(N)cc1 + [H]", "bond_dissociation_enthalpy_kcal_per_mol": 112.6}
{"bond": "C-H", "radicals_formed": "CO[C]=Cc1ccc(N)cc1 + [H]", "bond_dissociation_enthalpy_kcal_per_mol": 108.9}
{"bond": "C-N", "radicals_formed": "COC=Cc1cc[c]cc1 + [NH2]", "bond_dissociation_enthalpy_kcal_per_mol": 104.0}
{"bond": "C-H", "radicals_formed": "COC=[C]c1ccc(N)cc1 + [H]", "bond_dissociation_enthalpy_kcal_per_mol": 103.2}
{"bond": "C-O", "radicals_formed": "C[O] + [CH]=Cc1ccc(N)cc1", "bond_dissociation_enthalpy_kcal_per_mol": 99.5}
{"bond": "C-H", "radicals_formed": "[CH2]OC=Cc1ccc(N)cc1 + [H]", "bond_dissociation_enthalpy_kcal_per_mol": 97.2}
{"bond": "N-H", "radicals_formed": "COC=Cc1ccc([NH])cc1 + [H]", "bond_dissociation_enthalpy_kcal_per_mol": 87.6}
{"bond": "C-O", "radicals_formed": "[CH3] + Nc1ccc(C=C[O])cc1", "bond_dissociation_enthalpy_kcal_per_mol": 52.0}